## Computed enthalpies of isomers (isolated molecules, 298.15 K)

### C12H20N4O4 (±1.3 kJ/mol)

isomer,enthalpy above the lowest of these (kJ/mol)
CC[C@H]1CC[C@H](OCc2nn[nH]c2N)[C@H](OC(C)=O)O1,0.0
CC[C@H]1CC[C@H](OCc2nn[nH]c2N)[C@@H](OC(C)=O)O1,3.2
CC[C@H]1CC[C@@H](OCc2nn[nH]c2N)[C@@H](OC(C)=O)O1,15.1
CC[C@H]1CC[C@@H](OCc2nn[nH]c2N)[C@H](OC(C)=O)O1,8.1

### C5H9F3O3 (±0.9 kJ/mol)

isomer,enthalpy above the lowest of these (kJ/mol)
CC[C@H](O)[C@H](O)OC(F)(F)F,0.0
CC[C@H](O)[C@@H](O)OC(F)(F)F,1.8

### C5H7NO2S (±0.8 kJ/mol)

isomer,enthalpy above the lowest of these (kJ/mol)
C=CCS/C=C\[N+](=O)[O-],0.0
C=CCS/C=C/[N+](=O)[O-],2.6

### C14H17NO3 (±3 kJ/mol)

isomer,enthalpy above the lowest of these (kJ/mol)
C=C[C@H](NC(C)=O)OC(=O)Cc1ccc(C)cc1,0.0
C=C[C@H](OC(=O)CCC(C)=O)c1ccc(N)cc1,40.6
C=C[C@H](NC(C)=O)OC(=O)CCc1ccccc1,4.7
C=C[C@H](OC/C=C\OC(C)=O)c1ccc(N)cc1,146.6
C=C[C@H](OC/C=C/c1ccc(OC)cc1)C(N)=O,171.0
C=C[C@H](OC(=O)CNC(C)=O)c1ccc(C)cc1,9.0
C=C[C@H](OC/C=C/CC(=O)O)c1ccc(N)cc1,112.1
C=C[C@H](OC/C=C/c1ccc(N)cc1)C(=O)OC,164.0
C=C[C@H](Cc1ccccc1)OC(=O)CNC(C)=O,9.9
O=[N+]([O-])c1ccc([C@@H]2CC[C@@H]([C@H]3CO3)CC2)cc1,366.3
C=C[C@H](CC(C)=O)OC(=O)Cc1ccc(N)cc1,44.1
C=C[C@H](C[C@@H](C=C)[N+](=O)[O-])c1ccc(OC)cc1,433.6

### C6H9NO (±1.5 kJ/mol)

isomer,enthalpy above the lowest of these (kJ/mol)
CCc1coc(C)n1,0.0
C#CCC(=O)NCC,111.3

### C10H17FN2O (±1 kJ/mol)

isomer,enthalpy above the lowest of these (kJ/mol)
CC[C@H]1C[C@H]2CNC[C@]2(/C=N/O)[C@@H]1F,50.9
CC[C@H]1C[C@H]2CNC[C@@]2(/C=N/O)[C@@H]1F,0.0
CC[C@H]1C[C@H]2CNC[C@]2(/C=N/O)[C@H]1F,58.4
CC[C@H]1C[C@H]2CNC[C@]2(/C=N\O)[C@H]1F,71.4

### C15H17F3N2O4 (±1.4 kJ/mol)

isomer,enthalpy above the lowest of these (kJ/mol)
CO[C@]1(C(=O)Oc2cccc(OC(F)(F)F)c2)C[C@H]2NCC[C@@H]2N1,52.5
CO[C@]1(C(=O)Oc2cccc(OC(F)(F)F)c2)C[C@@H]2NCC[C@@H]2N1,0.0
CO[C@]1(C(=O)Oc2cccc(OC(F)(F)F)c2)C[C@@H]2NCC[C@H]2N1,57.3
CO[C@]1(C(=O)Oc2cccc(OC(F)(F)F)c2)C[C@H]2NCC[C@H]2N1,2.2

### C8H16O3S2 (±1 kJ/mol)

isomer,enthalpy above the lowest of these (kJ/mol)
C[C@]1(S(C)(=O)=O)C[C@@H](CCO)CS1,0.0
C[C@]1(S(C)(=O)=O)C[C@H](CCO)CS1,0.9